Proton affinities, computed (isolated molecules, 298.15 K, ±0.5 kcal/mol)

**CONc1ccccc1**

| ion formed | atom | proton affinity (kcal/mol) |
| --- | --- | --- |
| CO[NH2+]c1ccccc1 | N | 211.9 |

**CONc1ncon1**

| ion formed | atom | proton affinity (kcal/mol) |
| --- | --- | --- |
| CONc1nco[nH+]1 | N | 205.7 |
| CONc1noc[nH+]1 | N | 201.9 |
| CO[NH2+]c1ncon1 | N | 193.5 |
| C[OH+]Nc1ncon1 | O | 183.3 |

**COc1c[nH]nn1**

| ion formed | atom | proton affinity (kcal/mol) |
| --- | --- | --- |
| COc1c[nH]n[nH+]1 | N | 216.7 |
| COc1c[nH][nH+]n1 | N | 205.8 |
| C[OH+]c1c[nH]nn1 | O | 178.8 |

**COc1cc(F)c[nH]1**

| ion formed | atom | proton affinity (kcal/mol) |
| --- | --- | --- |
| C[OH+]c1cc(F)c[nH]1 | O | 177.5 |